Geometry, calculated (gas phase, Å, at the energy minimum)

COC(=O)[C@@]12CCCC[C@@H]1O2, C8H12O3:

Rotational constants (GHz): 2.457, 0.744, 0.644

23
C8H12O3
C 0.8626 -3.6636 -0.8755
O 0.8358 -2.2323 -0.8960
C -0.2300 -1.6957 -0.2957
O -1.1063 -2.3391 0.2262
C -0.2094 -0.1937 -0.3135
C -1.4938 0.4665 0.1089
C -1.3416 1.9788 0.2149
C -0.1490 2.3310 1.0939
C 1.1648 1.8741 0.4633
C 1.0870 0.4951 -0.1439
O 0.4609 0.3969 -1.4256
H -0.0124 -4.0637 -1.3805
H 1.7695 -3.9438 -1.3980
H 0.8787 -4.0261 0.1489
H -1.7872 0.0469 1.0721
H -2.2755 0.1959 -0.6028
H -2.2564 2.4004 0.6308
H -1.2077 2.4077 -0.7794
H -0.1091 3.4043 1.2800
H -0.2737 1.8440 2.0648
H 1.4593 2.5619 -0.3320
H 1.9643 1.8846 1.2047
H 1.9691 -0.1301 -0.0655

COC(=O)[C@@]12CCCCC[C@@]1(C)CC2, C12H20O2:

Rotational constants (GHz): 0.942, 0.697, 0.577

34
C12H20O2
C -0.5639 1.3161 -3.4154
O 0.0839 0.5167 -2.4217
C -0.7132 0.1509 -1.3983
O -1.8775 0.4688 -1.3565
C 0.0047 -0.7578 -0.4168
C 1.5111 -0.6093 -0.4822
C 2.0179 0.7342 0.1069
C 0.9934 1.8232 0.4739
C 0.1237 1.5892 1.7175
C -1.0503 0.6181 1.5509
C -0.6145 -0.7365 1.0239
C 0.3097 -1.4159 2.0360
C -1.6481 -1.7879 0.5481
C -0.6806 -2.1524 -0.6033
H -1.3939 0.7728 -3.8595
H -0.9404 2.2359 -2.9744
H 0.1976 1.5297 -4.1566
H 1.9546 -1.4358 0.0720
H 1.8462 -0.7127 -1.5119
H 2.6073 0.5301 1.0042
H 2.7125 1.1762 -0.6085
H 0.3590 2.0641 -0.3822
H 1.5759 2.7286 0.6595
H 0.7697 1.2633 2.5368
H -0.2848 2.5536 2.0264
H -1.5404 0.4836 2.5197
H -1.7880 1.0508 0.8772
H -0.2340 -1.5212 2.9764
H 1.2151 -0.8462 2.2350
H 0.6059 -2.4136 1.7141
H -1.8928 -2.5758 1.2595
H -2.5564 -1.3275 0.1711
H 0.0052 -2.9557 -0.3418
H -1.1146 -2.3576 -1.5800